Distorted molecules, computed positions (Å) and forces (eV/Å, ±0.009). Atoms in the order of the SMILES, hydrogens last

C#Cc1ccc(C=O)cc1:

Energy above the relaxed shape: 1.29 eV

C1: at (2.81, -2.35, -1.25); force (1.11, -1.36, -0.95)
C2: at (1.94, -1.62, -0.85); force (0.06, -0.24, -0.12)
C3: at (0.91, -0.75, -0.39); force (-1.62, -2.41, -1.28)
C4: at (-0.47, -1.15, -0.49); force (1.91, -0.50, 0.24)
C5: at (-1.41, -0.32, 0.03); force (-1.91, -1.76, -0.75)
C6: at (-1.06, 0.88, 0.53); force (-0.28, 2.61, 0.76)
C7: at (-2.11, 1.84, 0.99); force (-3.91, -12.73, -4.38)
O8: at (-2.05, 2.85, 1.40); force (1.95, 12.21, 4.77)
C9: at (0.23, 1.33, 0.55); force (1.87, 1.33, 0.53)
C10: at (1.23, 0.45, 0.08); force (0.56, 3.92, 1.78)
H11: at (3.52, -3.06, -1.71); force (-0.91, 1.09, 0.79)
H12: at (-0.67, -2.13, -0.88); force (-0.19, 0.04, -0.05)
H13: at (-2.48, -0.65, 0.01); force (0.77, 0.45, 0.07)
H14: at (-3.19, 1.36, 0.91); force (1.20, 0.07, -0.24)
H15: at (0.47, 2.39, 0.98); force (-0.46, -2.29, -0.97)
H16: at (2.26, 0.81, 0.16); force (-0.14, -0.42, -0.19)

Bond to hydrogen, length, relaxed length, force on H away from its neighbour:
C1–H11 1.10 1.07 -1.61
C4–H12 1.07 1.08 0.02
C5–H13 1.12 1.09 -0.87
C7–H14 1.18 1.10 -1.11
C9–H15 1.17 1.08 -2.53
C10–H16 1.09 1.08 -0.28

CP(C)/C(=C/C(F)F)C1CC1:

Energy above the relaxed shape: 0.30 eV

C1: at (2.52, -0.63, 0.05); force (-0.90, 0.03, 1.07)
P2: at (1.53, 0.92, 0.11); force (-0.52, -0.01, 0.12)
C3: at (1.73, 1.41, 1.88); force (0.18, -1.61, 0.33)
C4: at (-0.16, 0.15, 0.11); force (1.56, 0.13, -0.75)
C5: at (-1.03, 0.41, 1.07); force (-1.75, -0.35, -0.29)
C6: at (-2.42, -0.18, 1.01); force (-0.53, 1.42, 2.28)
F7: at (-2.72, -0.60, 2.31); force (0.31, -0.24, -0.78)
F8: at (-3.37, 0.81, 0.81); force (0.70, -0.52, -0.46)
C9: at (-0.41, -0.72, -1.10); force (-0.12, 0.55, 0.41)
C10: at (-1.59, -0.50, -2.00); force (0.70, 0.92, 0.47)
C11: at (-0.20, -0.15, -2.48); force (-0.34, -2.69, -0.35)
H12: at (2.39, -1.07, -0.92); force (-0.04, -0.42, -0.37)
H13: at (3.54, -0.35, 0.18); force (0.94, 0.17, 0.01)
H14: at (2.24, -1.30, 0.88); force (0.10, 0.19, -0.61)
H15: at (1.13, 2.26, 2.12); force (-0.12, 0.63, 0.06)
H16: at (1.45, 0.58, 2.58); force (0.05, 0.45, -0.56)
H17: at (2.79, 1.59, 2.06); force (-0.09, 0.35, -0.09)
H18: at (-0.87, 1.09, 1.89); force (0.14, -0.08, 0.09)
H19: at (-2.60, -0.99, 0.34); force (0.00, -0.30, -0.38)
H20: at (-0.12, -1.74, -0.99); force (0.21, -0.40, 0.12)
H21: at (-2.12, -1.32, -2.38); force (-0.41, -0.94, -0.53)
H22: at (-2.19, 0.35, -1.76); force (-0.38, 0.33, 0.08)
H23: at (0.26, -0.84, -3.20); force (-0.20, 0.45, 0.28)
H24: at (0.02, 0.84, -2.58); force (0.51, 1.95, -0.14)

Bond to hydrogen, length, relaxed length, force on H away from its neighbour:
C1–H12 1.07 1.09 0.51
C1–H13 1.07 1.09 0.95
C1–H14 1.10 1.09 -0.60
C3–H15 1.07 1.09 0.58
C3–H16 1.12 1.09 -0.70
C3–H17 1.09 1.09 -0.04
C5–H18 1.08 1.08 0.04
C6–H19 1.07 1.08 0.47
C9–H20 1.07 1.08 0.45
C10–H21 1.05 1.08 1.14
C10–H22 1.07 1.08 0.49
C11–H23 1.10 1.08 -0.55
C11–H24 1.02 1.08 2.02